Conformers of C[C@H](c1ccc(C(F)(F)F)nc1)[C@]1(NO)CCN[C@H](CCO)C1 (computed, gas phase, atoms numbered as in the SMILES, hydrogens last, ±0.004 eV)

{"conformer": "1", "shape": "C1-C2-C3-C4 -50°; C5-C6-C7-F8 124°; C1-C2-C13-N14 77°; C2-C13-N14-O15 -57°; C13-N14-O15-H32 -127°; C2 on C13 equatorial; N14 on C13 axial; C20 on C19 equatorial", "energy_above_the_lowest_ev": 0.000}
{"conformer": "2", "shape": "C1-C2-C3-C4 141°; C5-C6-C7-F8 -119°; C1-C2-C13-N14 -175°; C2-C13-N14-O15 53°; C13-N14-O15-H32 126°; C2 on C13 equatorial; N14 on C13 axial; C20 on C19 equatorial; hydrogen bond O22-H···N18 2.17 Å", "energy_above_the_lowest_ev": 0.001}
{"conformer": "3", "shape": "C1-C2-C3-C4 136°; C5-C6-C7-F8 1°; C1-C2-C13-N14 -48°; C2-C13-N14-O15 -49°; C13-N14-O15-H32 -126°; C2 on C13 equatorial; N14 on C13 axial; C20 on C19 equatorial", "energy_above_the_lowest_ev": 0.017}
{"conformer": "4", "shape": "C1-C2-C3-C4 138°; C5-C6-C7-F8 120°; C1-C2-C13-N14 -49°; C2-C13-N14-O15 -49°; C13-N14-O15-H32 -127°; C2 on C13 equatorial; N14 on C13 axial; C20 on C19 equatorial", "energy_above_the_lowest_ev": 0.059}
{"conformer": "5", "shape": "C1-C2-C3-C4 127°; C5-C6-C7-F8 120°; C1-C2-C13-N14 75°; C2-C13-N14-O15 -58°; C13-N14-O15-H32 -129°; C2 on C13 equatorial; N14 on C13 axial; C20 on C19 equatorial", "energy_above_the_lowest_ev": 0.094}